**Fish of single atoms of Li, Li14, computed**

Start (Å):
Li (3.35, 0.83, -0.05); Li (1.76, 1.49, 0.05); Li (0.31, 2.27, -0.02); Li (-1.00, 1.53, -0.01); Li (-2.38, 0.50, -0.06); Li (-3.62, -0.80, 0.08); Li (-4.81, -1.73, -0.05); Li (-4.85, 0.05, -0.00); Li (-4.83, 1.62, 0.11); Li (-3.74, 0.68, -0.07); Li (-1.06, -1.43, 0.01); Li (0.35, -2.28, -0.02); Li (1.75, -1.52, -0.05); Li (3.23, -0.72, -0.05)

Relaxed: Li14
Energy released: 35.2 eV, ±2%

Relaxed positions (Å):
Li 1.33 2.26 -0.48
Li -0.40 1.30 1.55
Li -0.79 4.19 0.81
Li -1.61 1.89 -0.95
Li -0.15 -1.69 1.73
Li -2.58 -0.54 0.44
Li -4.41 -2.38 -0.93
Li -4.56 0.80 -1.16
Li -3.25 2.28 1.31
Li -2.23 -0.77 -2.23
Li -1.34 -3.13 -0.62
Li 1.79 -2.98 -0.18
Li 0.26 -0.53 -0.67
Li 2.39 -0.17 1.24

Heated to 2200 K, 1.5 ps at each temperature: Li13 and Li